Geometry and vibrations (calculated, isolated molecules, Å, at the energy minimum)

C[C@@H](c1n[nH]nc1/C=N\O)[C@H]1CCCCc2ccoc21, C14H18N4O2:

38
C[C@@H](c1n[nH]nc1/C=N\O)[C@H]1CCCCc2ccoc21
N 0.43 3.49 -2.67
H 0.86 -0.20 -0.43
H -0.75 1.21 1.72
C -0.16 1.65 -1.88
C -0.11 0.04 0.02
N 1.86 -0.83 -2.90
C -2.04 -2.96 0.48
N 1.42 2.71 -3.04
H 0.55 -2.14 -2.89
C 0.94 -0.47 3.11
C 1.28 0.64 2.12
C 2.04 0.43 -2.79
H 1.78 -2.09 1.99
H 2.17 0.36 1.55
O -1.74 -1.79 -0.14
C 0.84 -1.87 2.50
C -0.68 -1.24 0.53
C -0.31 -2.06 1.56
H -2.88 -3.50 0.07
H 0.44 1.99 0.69
H 1.56 1.53 2.69
C -1.20 -3.18 1.52
H 3.07 0.74 -2.91
C -2.27 1.28 -0.57
C 0.17 1.04 1.15
H -2.89 1.61 -1.40
H 0.75 -2.60 3.30
H 1.72 -0.49 3.88
H 0.41 4.47 -2.91
H -2.82 0.55 0.01
H -1.24 -0.15 -1.77
H -1.21 -4.02 2.18
H -2.07 2.16 0.05
C 1.07 1.51 -2.56
N -0.54 2.92 -1.97
H 0.00 -0.23 3.61
O 0.52 -1.18 -2.80
C -0.98 0.66 -1.10

Harmonic vibrations (cm^-1): 32, 37, 48, 64, 80, 154, 162, 166, 180, 193, 220, 246, 258, 267, 294, 306, 342, 361, 381, 414, 429, 476, 493, 536, 564, 582, 601, 619, 630, 692, 713, 719, 737, 748, 782, 829, 846, 848, 860, 885, 906, 910, 920, 948, 965, 990, 1004, 1038, 1053, 1063, 1074, 1098, 1116, 1126, 1151, 1167, 1188, 1192, 1204, 1231, 1262, 1266, 1272, 1275, 1307, 1312, 1319, 1330, 1346, 1366, 1376, 1384, 1388, 1391, 1394, 1402, 1419, 1457, 1459, 1484, 1488, 1492, 1497, 1501, 1503, 1514, 1539, 1547, 1655, 1708, 3009, 3011, 3012, 3023, 3025, 3053, 3064, 3070, 3073, 3076, 3114, 3131, 3138, 3194, 3249, 3287, 3677, 3835
Zero-point energy: 830.4 kJ/mol
Entropy at 298.15 K (vibrations below 60 cm^-1 counted as 60): 560.0 J/(mol K)
Rotational constants (GHz): 0.555, 0.249, 0.234

CCN1CCC(C(C)=O)CC1, C9H17NO:

28
CCN1CCC(C(C)=O)CC1
H 0.45 0.98 -1.78
H -1.37 1.14 2.93
H 0.31 -1.73 -0.41
C 0.20 -0.07 3.71
C -1.23 1.07 0.43
H 1.26 -0.29 3.55
H 1.73 -0.25 -3.61
H 1.77 -0.91 -0.96
O -1.35 -0.97 -3.31
C 1.01 -1.07 -3.61
H 0.23 1.78 2.59
C -0.25 -0.68 -2.87
H 1.44 -0.64 1.46
H 0.76 -1.36 -4.62
C -1.43 0.39 -0.92
H -2.19 1.26 0.89
C 0.86 -0.03 0.77
C 0.76 -0.75 -0.57
H 1.48 -1.91 -3.10
C -0.09 0.05 -1.55
H 1.41 0.92 0.63
H -2.00 -0.52 -0.78
H -0.73 2.04 0.29
H -2.00 1.04 -1.58
C -0.36 0.85 2.64
H -0.35 -1.00 3.73
N -0.45 0.22 1.33
H 0.12 0.41 4.69

Harmonic vibrations (cm^-1): 40, 62, 92, 118, 163, 180, 234, 259, 266, 298, 348, 405, 435, 457, 482, 550, 560, 630, 780, 806, 825, 826, 909, 947, 959, 976, 996, 1019, 1047, 1072, 1106, 1126, 1145, 1160, 1181, 1182, 1198, 1234, 1283, 1288, 1313, 1322, 1336, 1354, 1376, 1379, 1391, 1399, 1414, 1421, 1438, 1476, 1478, 1487, 1493, 1494, 1502, 1503, 1510, 1522, 1766, 2891, 2899, 2920, 2992, 3037, 3045, 3047, 3060, 3067, 3079, 3091, 3099, 3110, 3116, 3123, 3130, 3161
Zero-point energy: 663.2 kJ/mol
Entropy at 298.15 K (vibrations below 60 cm^-1 counted as 60): 447.0 J/(mol K)
Rotational constants (GHz): 2.754, 0.545, 0.486